# Computed reaction enthalpies from bond strengths (isolated molecules, 298.15 K, bond dissociation enthalpies in kcal/mol, from a machine-learned potential, ±0.6 kcal/mol)

CC(C)CNC(=O)CC(N)=O + water, O -> hydroxylamine, NO + CC(C)CNC(=O)CC=O: ΔH 66.3 kcal/mol
  broken: N-C in CC(C)CNC(=O)CC(N)=O 101.3, O-H in water, O 118.6
  formed: N-O in hydroxylamine, NO 63.6, C-H in CC(C)CNC(=O)CC=O 90.0

O=C(O)CCC(=NO)c1cccs1 + hydrogen chloride, Cl -> 2-chlorothiophene, Clc1cccs1 + O=C(O)CCC=NO: ΔH 17.3 kcal/mol
  broken: C-C in O=C(O)CCC(=NO)c1cccs1 116.5, Cl-H in hydrogen chloride, Cl 103.0
  formed: C-Cl in 2-chlorothiophene, Clc1cccs1 97.8, C-H in O=C(O)CCC=NO 104.4